Geometry and vibrations, computed (isolated molecules, Å, at the energy minimum)

**CO[C@H]1C[C@H](Cl)[C@H](SCc2ccc3ncccc3c2)C1, C16H18ClNOS**

38
C16H18ClNOS
H 3.110 -1.766 1.313
N -3.443 2.166 -2.088
H -5.428 2.215 -1.628
H -2.787 2.414 1.745
C 0.443 -1.090 -0.597
H -0.508 -1.895 1.137
C -4.245 2.322 0.180
H -0.318 2.353 1.273
S 2.763 0.605 -0.670
C 0.198 2.117 -2.079
C 0.023 -2.272 0.261
C 2.152 -4.058 2.636
H -1.338 2.036 -3.572
C -0.530 2.289 0.211
H 3.161 -3.660 2.504
C 1.325 -2.916 0.758
H -5.108 2.372 0.829
Cl 0.852 -1.645 -2.254
C -1.096 2.111 -2.521
O 1.169 -3.175 2.143
H -0.327 -0.336 -0.720
H 1.015 2.025 -2.783
C 1.691 -0.592 0.142
H 2.091 -5.027 2.131
H 1.527 -3.859 0.243
C -4.425 2.232 -1.219
H 2.520 2.927 -0.722
C -2.972 2.345 0.681
H 1.984 2.310 0.842
C 2.437 -1.887 0.466
C 1.923 2.155 -0.235
C 0.497 2.207 -0.695
H 1.961 -4.192 3.696
H 1.336 -0.138 1.072
H -0.630 -2.964 -0.265
H 3.027 -2.193 -0.398
C -2.171 2.187 -1.600
C -1.882 2.279 -0.216

Vibrational wavenumbers, cm⁻¹: 14, 27, 33, 39, 86, 102, 120, 146, 161, 177, 181, 212, 242, 273, 277, 324, 348, 380, 402, 409, 472, 476, 480, 488, 538, 551, 574, 619, 652, 658, 722, 731, 756, 781, 788, 808, 819, 846, 854, 875, 901, 921, 938, 944, 968, 970, 975, 991, 998, 1002, 1025, 1048, 1094, 1119, 1135, 1142, 1160, 1167, 1177, 1184, 1188, 1196, 1232, 1240, 1258, 1259, 1268, 1274, 1282, 1286, 1307, 1328, 1333, 1359, 1362, 1393, 1401, 1414, 1461, 1470, 1476, 1480, 1484, 1502, 1504, 1517, 1538, 1614, 1641, 1673, 2999, 3024, 3028, 3049, 3057, 3057, 3067, 3103, 3126, 3137, 3140, 3147, 3156, 3165, 3177, 3184, 3207, 3209
Zero-point energy: 814 kJ/mol
Entropy at 298.15 K (vibrations below 60 cm^-1 counted as 60): 577.4 J/(mol K)
Rotational constants (GHz): 0.452, 0.176, 0.159

**CO[C@H]1C[C@@H](Cl)[C@@H](SCc2ccc3ncccc3c2)C1, C16H18ClNOS**

38
C16H18ClNOS
H 2.610 0.493 0.905
H -4.248 -3.480 0.219
Cl 0.206 -2.970 2.121
C 2.203 2.226 -0.318
H -5.165 -3.469 1.737
C -2.681 -1.483 1.032
C -1.582 -0.902 1.938
H -2.434 -2.066 -1.094
C -0.251 -1.403 1.383
C 1.952 4.872 -0.959
C 1.811 2.682 -1.600
H 2.557 5.298 1.073
H 2.436 -1.739 0.229
H -5.190 -2.043 0.674
S 0.597 -2.466 -1.136
H -3.322 -0.681 0.645
H -1.742 -1.198 2.971
H 1.400 -0.338 -3.115
C -0.553 -1.544 -0.110
C 2.354 4.522 0.350
O -3.478 -2.364 1.795
H -1.589 0.188 1.887
N 1.687 4.003 -1.908
C -1.942 -2.177 -0.129
H 1.849 5.917 -1.224
C 1.634 0.388 -2.348
H 2.864 -2.016 -1.457
H 0.577 -0.731 1.583
H -0.611 -0.522 -0.498
C 2.301 0.832 -0.078
H 1.235 2.095 -3.582
C 2.127 -1.553 -0.799
C 1.531 1.727 -2.610
C 2.026 -0.079 -1.066
H 2.783 2.883 1.659
H -1.857 -3.240 0.103
C 2.478 3.197 0.670
C -4.573 -2.861 1.059

Vibrational wavenumbers, cm⁻¹: 17, 23, 31, 40, 80, 90, 110, 120, 175, 185, 196, 220, 237, 272, 294, 319, 351, 398, 404, 409, 449, 475, 482, 491, 537, 547, 556, 619, 651, 660, 714, 726, 758, 782, 788, 809, 810, 850, 854, 880, 906, 921, 935, 961, 968, 973, 991, 993, 999, 1008, 1032, 1048, 1095, 1114, 1134, 1158, 1161, 1171, 1175, 1182, 1187, 1210, 1235, 1238, 1258, 1262, 1263, 1270, 1285, 1290, 1307, 1337, 1347, 1357, 1358, 1392, 1402, 1414, 1461, 1473, 1474, 1480, 1492, 1503, 1503, 1517, 1538, 1614, 1640, 1673, 2989, 2996, 3019, 3049, 3055, 3057, 3063, 3101, 3121, 3131, 3139, 3143, 3154, 3165, 3178, 3183, 3208, 3208
Zero-point energy: 814 kJ/mol
Entropy at 298.15 K (vibrations below 60 cm^-1 counted as 60): 580.1 J/(mol K)
Rotational constants (GHz): 0.494, 0.149, 0.140

**CO[C@H]1C[C@H](Cl)[C@]1([C@H](O)C(C)=O)S(=O)(=O)c1cnnnc1, C11H14ClN3O5S**

35
C11H14ClN3O5S
C 0.417 -0.667 2.896
O 0.661 1.759 1.042
C 1.405 -1.195 -1.874
H -2.712 -0.121 0.943
H 1.724 -2.164 -2.249
H -0.843 -1.893 0.713
H 1.295 -0.216 2.440
N -3.153 3.345 -0.023
C 2.719 -2.794 0.470
H 0.556 -1.747 2.890
H -1.972 2.293 1.293
H 0.300 -0.302 3.911
H 2.593 -3.711 1.036
H 3.429 -2.141 0.983
Cl -0.917 -0.123 -3.081
H 3.108 -3.033 -0.522
C -0.807 -0.316 2.113
S 0.357 1.451 -0.326
C 0.072 -0.331 -0.361
O -2.227 -0.463 0.177
C -2.071 2.619 0.267
C 1.499 -0.987 -0.347
C -0.106 -0.976 -1.766
O -1.761 0.252 2.604
C -1.137 2.315 -0.705
C -0.957 -0.804 0.664
H 2.311 -0.346 0.006
O 1.445 -2.179 0.391
C -1.348 2.868 -1.952
H 1.888 -0.387 -2.414
H -0.648 -1.908 -1.631
H -0.645 2.744 -2.763
N -3.330 3.799 -1.253
O 1.293 1.763 -1.365
N -2.439 3.598 -2.207

Vibrational wavenumbers, cm⁻¹: 36, 56, 73, 76, 85, 102, 109, 113, 130, 148, 157, 161, 180, 190, 201, 216, 236, 268, 299, 310, 321, 340, 363, 374, 414, 424, 431, 473, 476, 499, 542, 585, 628, 635, 665, 677, 701, 773, 783, 828, 856, 914, 938, 954, 960, 985, 997, 1000, 1013, 1026, 1036, 1054, 1088, 1097, 1132, 1144, 1152, 1170, 1184, 1186, 1190, 1200, 1234, 1235, 1259, 1272, 1289, 1304, 1327, 1353, 1372, 1375, 1387, 1387, 1403, 1424, 1462, 1471, 1484, 1486, 1501, 1516, 1569, 1586, 1761, 3014, 3016, 3045, 3061, 3080, 3096, 3116, 3142, 3154, 3168, 3170, 3209, 3223, 3676
Zero-point energy: 682 kJ/mol
Entropy at 298.15 K (vibrations below 60 cm^-1 counted as 60): 622.5 J/(mol K)
Rotational constants (GHz): 0.429, 0.250, 0.200

**CO[C@H]1C[C@H](Cl)[C@@]1([C@@H](O)C(C)=O)S(=O)(=O)c1cnnnc1, C11H14ClN3O5S**

35
C11H14ClN3O5S
H -1.904 2.063 0.966
H 1.539 0.739 -2.014
C -1.417 -0.951 2.344
N -1.640 0.718 3.912
H -1.177 1.108 -2.567
O -2.036 -1.878 -0.383
O 0.872 1.710 0.489
O 1.025 -1.488 1.148
H -0.998 3.281 -1.320
N -1.476 -0.565 3.619
Cl 1.329 -1.484 -3.443
H -1.299 -2.008 2.163
C 0.503 1.941 -0.643
H 1.756 -1.032 2.975
H 1.634 -3.287 -1.321
N -1.806 1.629 2.974
H 0.572 3.571 -2.025
H 2.184 -0.999 -0.480
C 0.501 0.817 -1.677
C -1.744 1.274 1.685
O -2.245 0.507 -1.076
C 0.146 -0.555 -1.087
C 1.189 -1.373 -0.225
C -1.503 -0.031 1.315
H 3.002 -1.316 1.743
H 0.055 -3.190 -0.486
C 0.825 -2.633 -1.014
C 0.070 3.301 -1.097
O -0.246 1.122 -2.823
C 0.194 -1.756 -2.102
H 2.070 0.210 1.741
H -0.747 -2.072 -2.533
S -1.532 -0.538 -0.381
C 2.030 -0.858 1.938
H 0.275 4.023 -0.313

Vibrational wavenumbers, cm⁻¹: 15, 40, 54, 61, 67, 93, 114, 120, 136, 149, 164, 176, 183, 200, 222, 229, 261, 288, 295, 307, 316, 341, 368, 384, 411, 421, 442, 470, 490, 542, 561, 581, 606, 625, 665, 690, 710, 725, 771, 784, 828, 888, 938, 946, 952, 986, 988, 997, 1012, 1026, 1038, 1038, 1068, 1088, 1114, 1140, 1154, 1177, 1183, 1185, 1191, 1195, 1235, 1246, 1254, 1266, 1277, 1283, 1304, 1324, 1359, 1376, 1382, 1399, 1401, 1447, 1466, 1477, 1478, 1488, 1502, 1524, 1571, 1584, 1765, 3032, 3040, 3047, 3048, 3097, 3119, 3123, 3158, 3163, 3166, 3169, 3219, 3232, 3742
Zero-point energy: 682 kJ/mol
Entropy at 298.15 K (vibrations below 60 cm^-1 counted as 60): 623.1 J/(mol K)
Rotational constants (GHz): 0.441, 0.242, 0.214